Isomers of C8H13N, calculated (gas phase, 298.15 K, ±0.008 eV)

isomer: relative enthalpy (eV)
CC(C)C/C=C/CC#N: 0.000
CC(C)C/C=C\CC#N: 0.069